Calculated isomers of C17H19N3 (gas phase, 298.15 K, ±0.9 kcal/mol)

isomer: ΔH relative to the lowest isomer listed (kcal/mol)
C(=C\N1CCC[C@@H]2CC[C@@H]21)/c1cccc2cnncc12: 37.5
CN(C)c1c(NCc2ccccc2)[nH]c2ccccc12: 0.0